# Conformers, computed (isolated molecules, atoms numbered as in the SMILES, hydrogens last, from a machine-learned potential, ±0.1 kcal/mol)

## COCCC(=N)CCO

{"conformer": "1", "shape": "C1-O2-C3-C4 173°; O2-C3-C4-C5 -67°; C3-C4-C5-N6 -54°; C4-C5-C7-C8 -80°; C5-C7-C8-O9 68°; hydrogen bond O9-H···O2 1.86 Å", "delta_e_kcal_per_mol": 0.00}
{"conformer": "2", "shape": "C1-O2-C3-C4 -177°; O2-C3-C4-C5 68°; C3-C4-C5-N6 -89°; C4-C5-C7-C8 -168°; C5-C7-C8-O9 -63°; hydrogen bond O9-H···N6 2.06 Å", "delta_e_kcal_per_mol": 0.29}
{"conformer": "3", "shape": "C1-O2-C3-C4 64°; O2-C3-C4-C5 48°; C3-C4-C5-N6 -114°; C4-C5-C7-C8 -113°; C5-C7-C8-O9 73°; hydrogen bond O9-H···O2 1.89 Å", "delta_e_kcal_per_mol": 0.83}
{"conformer": "4", "shape": "C1-O2-C3-C4 -73°; O2-C3-C4-C5 -173°; C3-C4-C5-N6 -92°; C4-C5-C7-C8 -167°; C5-C7-C8-O9 -64°; hydrogen bond O9-H···N6 2.07 Å", "delta_e_kcal_per_mol": 1.90}
{"conformer": "5", "shape": "C1-O2-C3-C4 -76°; O2-C3-C4-C5 -178°; C3-C4-C5-N6 -114°; C4-C5-C7-C8 167°; C5-C7-C8-O9 65°; hydrogen bond O9-H···N6 2.07 Å", "delta_e_kcal_per_mol": 2.08}

## CN(C)CS(=O)(=O)NCN

{"conformer": "1", "shape": "C1-N2-C4-S5 -84°; N2-C4-S5-O6 -179°; C4-S5-N8-C9 75°; S5-N8-C9-N10 -94°; N8-C9-N10-H22 79°; hydrogen bond N10-H···N2 2.23 Å", "delta_e_kcal_per_mol": 0.00}
{"conformer": "2", "shape": "C1-N2-C4-S5 -62°; N2-C4-S5-O6 75°; C4-S5-N8-C9 100°; S5-N8-C9-N10 72°; N8-C9-N10-H22 -58°", "delta_e_kcal_per_mol": 0.34}
{"conformer": "3", "shape": "C1-N2-C4-S5 87°; N2-C4-S5-O6 -58°; C4-S5-N8-C9 65°; S5-N8-C9-N10 154°; N8-C9-N10-H22 65°", "delta_e_kcal_per_mol": 1.42}
{"conformer": "4", "shape": "C1-N2-C4-S5 77°; N2-C4-S5-O6 -65°; C4-S5-N8-C9 55°; S5-N8-C9-N10 -107°; N8-C9-N10-H22 60°", "delta_e_kcal_per_mol": 2.60}
{"conformer": "5", "shape": "C1-N2-C4-S5 -64°; N2-C4-S5-O6 72°; C4-S5-N8-C9 101°; S5-N8-C9-N10 -179°; N8-C9-N10-H22 -166°", "delta_e_kcal_per_mol": 3.26}

## O=P(O)(O)/C=C/CCc1ccccc1

{"conformer": "1", "shape": "O1-P2-O3-H15 -71°; O1-P2-O4-H16 7°; O1-P2-C5-C6 10°; C5-C6-C7-C8 -106°; C6-C7-C8-C9 54°", "delta_e_kcal_per_mol": 0.00}
{"conformer": "2", "shape": "O1-P2-O3-H15 53°; O1-P2-O4-H16 22°; O1-P2-C5-C6 -2°; C5-C6-C7-C8 -114°; C6-C7-C8-C9 65°", "delta_e_kcal_per_mol": 0.88}
{"conformer": "3", "shape": "O1-P2-O3-H15 -23°; O1-P2-O4-H16 -49°; O1-P2-C5-C6 -1°; C5-C6-C7-C8 0°; C6-C7-C8-C9 179°", "delta_e_kcal_per_mol": 1.13}
{"conformer": "4", "shape": "O1-P2-O3-H15 -23°; O1-P2-O4-H16 -48°; O1-P2-C5-C6 -1°; C5-C6-C7-C8 117°; C6-C7-C8-C9 178°", "delta_e_kcal_per_mol": 1.17}
{"conformer": "5", "shape": "O1-P2-O3-H15 -6°; O1-P2-O4-H16 -168°; O1-P2-C5-C6 -128°; C5-C6-C7-C8 106°; C6-C7-C8-C9 -54°", "delta_e_kcal_per_mol": 1.52}